## Computed enthalpies of homolysis (gas phase, 298.15 K, machine-learned potential, ±0.02 eV)

### c1snc2c1COCC2

bond	radicals formed	enthalpy of homolysis (eV)
C-H	[CH]1OCCc2nscc21 + hydrogen atom, [H]	3.653
C-H	[CH]1COCc2csnc21 + hydrogen atom, [H]	3.887
C-H	[CH]1Cc2nscc2CO1 + hydrogen atom, [H]	4.217
C-H	[c]1snc2c1COCC2 + hydrogen atom, [H]	5.063

### c1snc2c1NCC2

bond	radicals formed	enthalpy of homolysis (eV)
N-H	c1snc2c1[N]CC2 + hydrogen atom, [H]	3.621
C-H	[CH]1CNc2csnc21 + hydrogen atom, [H]	3.732
C-H	[CH]1Cc2nscc2N1 + hydrogen atom, [H]	3.967
C-H	[c]1snc2c1NCC2 + hydrogen atom, [H]	5.106

### c1snc2c1OCCC2

bond	radicals formed	enthalpy of homolysis (eV)
C-H	[CH]1CCOc2csnc21 + hydrogen atom, [H]	3.816
C-H	[CH]1CCc2nscc2O1 + hydrogen atom, [H]	4.164
C-H	[CH]1COc2csnc2C1 + hydrogen atom, [H]	4.346
C-H	[c]1snc2c1OCCC2 + hydrogen atom, [H]	5.128

### C#CCC(N)CCO

bond	radicals formed	enthalpy of homolysis (eV)
C-C	C#C[CH2] + N[CH]CCO	3.205
C-C	C#CC[CH]N + [CH2]CO	3.712
C-N	C#CC[CH]CCO + amino radical, [NH2]	3.847
C-C	C#CCC([CH2])N + [CH2]O	3.857
C-H	C#C[CH]C(N)CCO + hydrogen atom, [H]	3.883
C-H	C#CC[C](N)CCO + hydrogen atom, [H]	3.981
C-H	C#CCC(N)C[CH]O + hydrogen atom, [H]	4.039
C-O	C#CCC(N)C[CH2] + hydroxyl radical, [OH]	4.157
C-H	C#CCC(N)[CH]CO + hydrogen atom, [H]	4.364
N-H	C#CCC([NH])CCO + hydrogen atom, [H]	4.419
O-H	C#CCC(N)CC[O] + hydrogen atom, [H]	4.627
C-C	[C]#C + [CH2]C(N)CCO	5.454
C-H	[C]#CCC(N)CCO + hydrogen atom, [H]	5.783